# Geometry (calculated, isolated molecules, Å, at the energy minimum)

## CO[C@H]1CN1, C3H7NO

Rotational constants (GHz): 13.855, 3.689, 3.275

12
CO[C@H]1CN1
O 0.25 -1.07 -0.09
C 0.22 0.66 1.63
H 0.64 -0.22 -1.94
H 1.13 0.23 2.02
H -0.26 2.08 0.21
H -0.90 -1.12 -1.82
H 0.65 -2.00 -1.84
N 0.38 1.30 0.30
H -0.44 1.11 2.35
C 0.15 -1.10 -1.51
C -0.36 0.05 0.43
H -1.44 0.09 0.28

## CCc1c(C)cccc1C(C)(C)C, C13H20

Rotational constants (GHz): 1.092, 0.691, 0.493

33
CCc1c(C)cccc1C(C)(C)C
C -0.99 3.24 -0.36
C -0.29 0.80 -0.10
H 0.51 0.73 2.58
C -1.19 -2.25 -0.26
C 0.64 2.15 -1.89
H -1.95 -1.61 0.18
H -1.50 -0.19 1.39
C 0.24 -1.76 -0.02
C 1.36 1.06 -2.35
C -0.19 2.03 -0.78
H 1.79 -0.99 -2.10
C -0.36 1.34 2.36
H 0.94 -2.85 -1.78
H -1.39 -2.31 -1.33
C 0.60 -1.84 1.47
H -1.31 -3.25 0.16
H 2.02 1.15 -3.20
H -0.79 3.54 0.66
H -2.06 3.05 -0.45
C 1.23 -0.16 -1.71
H 0.60 -2.89 1.78
H 0.71 3.11 -2.40
H 1.00 -3.75 -0.27
C 0.40 -0.33 -0.59
H -0.09 -1.31 2.12
C -1.13 0.80 1.16
H -0.01 2.36 2.18
H -2.02 1.41 0.99
H -0.75 4.08 -1.01
H -1.00 1.36 3.25
H 2.21 -2.51 -0.60
C 1.16 -2.76 -0.72
H 1.60 -1.44 1.65

## CC(=O)[C@H](N)C(=O)NCC(C)C, C8H16N2O2

Rotational constants (GHz): 1.979, 0.440, 0.394

28
CC(=O)[C@H](N)C(=O)NCC(C)C
C -0.19 -1.78 2.46
H -2.61 -0.70 3.27
C 1.00 2.37 -3.08
C 0.37 0.56 -0.63
O 0.36 1.70 -0.18
N 1.38 -1.28 -1.97
C 0.93 0.88 -3.05
C -0.74 -0.37 2.24
H -2.13 1.00 3.17
H 0.56 2.74 -4.00
H 1.17 -1.47 -2.95
H 0.30 -1.86 3.42
H 2.29 -1.66 -1.76
C -1.38 -0.24 0.86
H -2.18 -0.97 0.75
N -0.44 -0.43 -0.23
H -0.25 -1.33 -0.63
C -1.76 -0.02 3.31
H 0.52 2.79 -2.20
H -1.33 -0.09 4.30
H 2.05 2.67 -3.03
H -1.00 -2.51 2.43
H -1.80 0.76 0.75
H 2.31 0.56 -1.46
C 1.34 0.15 -1.76
H 0.54 -2.05 1.69
O 0.60 0.22 -4.02
H 0.08 0.34 2.28

## C=C/C=C(/CN)C(=O)c1ccc(C)cc1, C13H15NO

Rotational constants (GHz): 0.953, 0.365, 0.299

30
C=C/C=C(/CN)C(=O)c1ccc(C)cc1
C 0.95 0.01 -0.70
C 0.84 0.91 -2.95
H 1.53 -0.21 0.18
H -0.60 1.60 1.14
H -2.18 -0.30 -1.93
C -0.00 -0.05 2.43
C 1.49 1.58 -4.12
N -1.66 -3.01 2.80
H 1.14 1.16 -5.06
H 1.25 2.65 -4.13
O -2.19 -1.51 0.21
H 2.57 1.48 -4.08
C -1.14 -0.03 -1.90
C -0.11 1.35 2.07
H 0.85 2.11 3.79
H -0.04 -3.21 1.52
H 0.44 -0.26 3.41
H 0.34 -2.54 3.09
C -0.39 -2.51 2.29
C -0.40 -0.31 -0.74
H 2.62 0.85 -1.76
C 1.56 0.61 -1.80
C -1.10 -0.99 0.38
H -1.10 0.79 -3.88
C -0.43 -1.11 1.72
C -0.52 0.58 -2.99
C 0.36 2.33 2.85
H 0.26 3.37 2.57
H -1.99 -2.39 3.53
H -2.35 -2.94 2.06